## Reaction enthalpies from bond strengths, calculated (isolated molecules, 298.15 K, bond dissociation enthalpies in kJ/mol, machine-learned potential, ±2 kJ/mol)

C=CCC1CCC=CC1Cl + N → NCC1CCC=CC1Cl + C=C: ΔH 46.6 kJ/mol
  broken: C-C in C=CCC1CCC=CC1Cl 423.3, N-H in N 448.6
  formed: C-N in NCC1CCC=CC1Cl 363.2, C-H in C=C 462.1